# Calculated tautomeric equilibria (gas phase, 298.15 K, ±1.5 to 4 kJ/mol)

tautomer A	tautomer B	ΔH (A to B) (kJ/mol)	ΔG (A to B) (kJ/mol)	B at equilibrium (%)
NCc1nc2ccc(N)cc2[nH]1	NCc1nc2cc(N)ccc2[nH]1	1.3	1.2	38
Nc1nc(C(F)C(O)C=O)c(OC(F)(F)F)n1C(F)(F)F	N=c1[nH]c(C(F)C(O)C=O)c(OC(F)(F)F)n1C(F)(F)F	43.9	42.5	<1
Nc1nc(C(F)C(O)C=O)c(OC(F)(F)F)n1C(F)(F)F	Nc1nc(C(F)C(=O)CO)c(OC(F)(F)F)n1C(F)(F)F	-2.1	-4.0	83
Nc1nc(C(F)C(O)C=O)c(OC(F)(F)F)n1C(F)(F)F	N=c1[nH]c(C(F)C(=O)CO)c(OC(F)(F)F)n1C(F)(F)F	51.7	50.7	<1
Nc1nc(C(F)C(O)C=O)c(OC(F)(F)F)n1C(F)(F)F	Nc1nc(C(F)=C(O)CO)c(OC(F)(F)F)n1C(F)(F)F	22.9	22.7	<1
NC(=O)CC(CCO)=NO	NC(O)=CC(CCO)N=O	175.3	172.8	<1
NC(=O)CC(CCO)=NO	NC(O)=CC(CCO)=NO	72.8	72.8	<1
NC(=O)CC(CCO)=NO	NC(=O)CC(CCO)N=O	78.6	74.7	<1
NC(=O)CC(CCO)=NO	NC(=O)C=C(CCO)NO	45.5	44.3	<1
CC(C)N1CCC([N+](=O)[O-])C1	CC(C)N1CCC(=[N+]([O-])O)C1	43.3	42.8	<1
C=CCNC(=O)COS(C)(=O)=O	C=CCN=C(O)COS(C)(=O)=O	58.7	61.8	<1
C=CCNC(=O)COS(C)(=O)=O	C=CCNC(O)=COS(C)(=O)=O	96.4	100.0	<1
O=C(O)CC1=CC1C(F)(F)F	OC(O)=CC1=CC1C(F)(F)F	61.0	64.5	<1
NCCC(=O)c1cccc(N)c1	NCC=C(O)c1cccc(N)c1	32.3	34.0	<1
CC(=O)NCOC(=O)NCF	C=C(O)NCOC(O)=NCF	194.3	198.2	<1
CC(=O)NCOC(=O)NCF	CC(=O)NCOC(O)=NCF	82.8	82.1	<1
CC(=O)NCOC(=O)NCF	CC(O)=NCOC(O)=NCF	147.4	149.7	<1
CC(=O)NCOC(=O)NCF	C=C(O)NCOC(=O)NCF	111.9	114.4	<1
O=C(Cc1cccs1)ON=CS	OC(=Cc1cccs1)ONC=S	103.2	102.8	<1
O=C(Cc1cccs1)ON=CS	OC(=Cc1cccs1)ON=CS	63.8	65.0	<1
O=C(Cc1cccs1)ON=CS	O=C(Cc1cccs1)ONC=S	16.3	17.2	<1
N#Cc1ccc(S)s1	N#CC1=CCC(=S)S1	47.9	49.1	<1
CC(=O)NCSCC(C)C	CC(O)=NCSCC(C)C	56.8	59.4	<1
CC(=O)NCSCC(C)C	C=C(O)NCSCC(C)C	110.8	112.7	<1
CC(=O)c1ncc(C)cn1	C=c1cnc(=C(C)O)nc1	77.7	83.8	<1
CC(=O)c1ncc(C)cn1	C=C(O)c1ncc(C)cn1	16.0	20.0	<1